# Computed conformers (isolated molecules, atoms numbered as in the SMILES, hydrogens last, from a machine-learned potential, ±0.4 kJ/mol)

## CC/C=C\OC[Si](C)(C)C

| conformer | shape | relative energy (kJ/mol) |
| --- | --- | --- |
| 1 | C1-C2-C3-C4 -116°; C3-C4-O5-C6 167°; C4-O5-C6-Si7 -179°; O5-C6-Si7-C8 -61° | 0.00 |
| 2 | C1-C2-C3-C4 -117°; C3-C4-O5-C6 -168°; C4-O5-C6-Si7 -179°; O5-C6-Si7-C8 -58° | 0.04 |
| 3 | C1-C2-C3-C4 -115°; C3-C4-O5-C6 152°; C4-O5-C6-Si7 -86°; O5-C6-Si7-C8 68° | 3.42 |
| 4 | C1-C2-C3-C4 -123°; C3-C4-O5-C6 163°; C4-O5-C6-Si7 -85°; O5-C6-Si7-C8 64° | 3.65 |
| 5 | C1-C2-C3-C4 115°; C3-C4-O5-C6 156°; C4-O5-C6-Si7 -89°; O5-C6-Si7-C8 64° | 4.22 |

## CC(C)(C)CNc1cccc(C=O)c1

| conformer | shape | relative energy (kJ/mol) |
| --- | --- | --- |
| 1 | C1-C2-C5-N6 60°; C2-C5-N6-C7 179°; C5-N6-C7-C8 -168°; C10-C11-C12-O13 179° | 0.00 |
| 2 | C1-C2-C5-N6 -60°; C2-C5-N6-C7 110°; C5-N6-C7-C8 162°; C10-C11-C12-O13 180° | 0.00 |
| 3 | C1-C2-C5-N6 -178°; C2-C5-N6-C7 -90°; C5-N6-C7-C8 167°; C10-C11-C12-O13 -179° | 1.08 |
| 4 | C1-C2-C5-N6 -60°; C2-C5-N6-C7 -178°; C5-N6-C7-C8 -17°; C10-C11-C12-O13 179° | 1.33 |
| 5 | C1-C2-C5-N6 -60°; C2-C5-N6-C7 -113°; C5-N6-C7-C8 23°; C10-C11-C12-O13 180° | 1.66 |